Electron affinities of radicals, calculated (isolated molecules, 298.15 K, from a machine-learned potential, ±1.9 kJ/mol):

radical: anion, electron affinity (kJ/mol)
C[N]C1CC1OC: C[N-]C1CC1OC, 77
O=C([CH]S)SCCF: O=C([CH-]S)SCCF, 206
O=C(C[S])SCCF: O=C(C[S-])SCCF, 266
[S]C1=NCCO1: [S-]C1=NCCO1, 273
[C]#CCSCC=C: [C-]#CCSCC=C, 315
[O]B(O)OCCCO: [O-]B(O)OCCCO, 346